Relaxed molecules, calculated positions (Å). Atoms in the order of the SMILES, hydrogens last

**C=CO[C@@H](/C=C\COC)CC**

Bonds of each atom but hydrogen, with their lengths:
C1: C2 1.335, H12 1.078, H13 1.078
C2: C1 1.335, O3 1.352, H14 1.081
O3: C2 1.352, C4 1.433
C4: O3 1.433, C5 1.495, C10 1.526, H15 1.092
C5: C4 1.495, C6 1.335, H16 1.085
C6: C5 1.335, C7 1.499, H17 1.084
C7: C6 1.499, O8 1.417, H18 1.089, H19 1.095
O8: C7 1.417, C9 1.412
C9: O8 1.412, H20 1.091, H21 1.086, H22 1.095
C10: C4 1.526, C11 1.521, H23 1.091, H24 1.090
C11: C10 1.521, H25 1.090, H26 1.092, H27 1.088

Double bonds: C1=C2, C5=C6

Angles: C1–C2–O3 129°, C2–O3–C4 117°, O3–C4–C5 105°, O3–C4–C10 110°, C5–C4–C10 112°, C4–C5–C6 127°, C5–C6–C7 127°, C6–C7–O8 112°, C7–O8–C9 112°, C4–C10–C11 112°

atom	x (Å)	y (Å)	z (Å)
C1	1.976	-2.060	-1.134
C2	1.677	-2.269	0.150
O3	1.084	-1.431	1.030
C4	0.685	-0.144	0.541
C5	-0.388	0.314	1.476
C6	-1.558	0.864	1.142
C7	-2.068	1.120	-0.244
O8	-3.212	0.335	-0.534
C9	-2.884	-1.026	-0.717
C10	1.877	0.809	0.522
C11	1.566	2.098	-0.224
H12	2.433	-2.867	-1.683
H13	1.796	-1.133	-1.653
H14	1.897	-3.212	0.630
H15	0.289	-0.267	-0.469
H16	-0.149	0.174	2.525
H17	-2.243	1.137	1.937
H18	-2.392	2.156	-0.332
H19	-1.294	0.947	-0.999
H20	-2.422	-1.455	0.174
H21	-3.811	-1.550	-0.931
H22	-2.198	-1.150	-1.562
H23	2.159	1.022	1.554
H24	2.720	0.299	0.056
H25	0.712	2.612	0.217
H26	1.331	1.898	-1.271
H27	2.416	2.777	-0.200

**O=C(Oc1ccccc1)C(=O)B(O)O**

Bonds of each atom but hydrogen, with their lengths:
O1: C2 1.210
C2: O1 1.210, O3 1.330, C10 1.544
O3: C2 1.330, C4 1.401
C4: O3 1.401, C5 1.384, C9 1.383
C5: C4 1.384, C6 1.390, H15 1.079
C6: C5 1.390, C7 1.391, H16 1.080
C7: C6 1.391, C8 1.391, H17 1.080
C8: C7 1.391, C9 1.391, H18 1.080
C9: C4 1.383, C8 1.391, H19 1.080
C10: C2 1.544, O11 1.209, B12 1.620
O11: C10 1.209
B12: C10 1.620, O13 1.348, O14 1.349
O13: B12 1.348, H20 0.960
O14: B12 1.349, H21 0.967

Double bonds: O1=C2, C10=O11
Aromatic bonds: C4:C5, C4:C9, C5:C6, C6:C7, C7:C8, C8:C9

Angles: O1–C2–O3 125°, O1–C2–C10 122°, O3–C2–C10 113°, C2–O3–C4 118°, O3–C4–C5 121°, O3–C4–C9 117°, C5–C4–C9 122°, C4–C5–C6 118°, C5–C6–C7 120°, C6–C7–C8 120°, C7–C8–C9 120°, C4–C9–C8 119°, C2–C10–O11 119°, C2–C10–B12 118°, O11–C10–B12 123°, C10–B12–O13 116°, C10–B12–O14 122°, O13–B12–O14 122°

atom	x (Å)	y (Å)	z (Å)
O1	-1.284	-0.633	0.487
C2	-1.097	0.106	-0.453
O3	0.079	0.619	-0.805
C4	1.196	0.280	-0.031
C5	1.663	-1.023	-0.003
C6	2.815	-1.299	0.724
C7	3.479	-0.283	1.403
C8	2.992	1.019	1.356
C9	1.839	1.309	0.633
C10	-2.243	0.560	-1.382
O11	-1.997	1.321	-2.289
B12	-3.726	-0.016	-1.077
O13	-4.692	0.367	-1.935
O14	-3.973	-0.828	-0.029
H15	1.137	-1.799	-0.537
H16	3.192	-2.311	0.757
H17	4.374	-0.505	1.965
H18	3.507	1.811	1.879
H19	1.444	2.312	0.575
H20	-5.546	-0.007	-1.706
H21	-3.161	-1.003	0.467

**CN(C=O)CC1CCC1**

Bonds of each atom but hydrogen, with their lengths:
C1: N2 1.444, H10 1.088, H11 1.090, H12 1.091
N2: C1 1.444, C3 1.353, C5 1.453
C3: N2 1.353, O4 1.216, H13 1.101
O4: C3 1.216
C5: N2 1.453, C6 1.512, H14 1.089, H15 1.093
C6: C5 1.512, C7 1.544, C9 1.548, H16 1.092
C7: C6 1.544, C8 1.545, H17 1.087, H18 1.090
C8: C7 1.545, C9 1.545, H19 1.089, H20 1.087
C9: C6 1.548, C8 1.545, H21 1.092, H22 1.088

Double bond: C3=O4

Angles: C1–N2–C3 122°, C1–N2–C5 119°, C3–N2–C5 119°, N2–C3–O4 125°, N2–C5–C6 113°, C5–C6–C7 118°, C5–C6–C9 120°, C7–C6–C9 88°, C6–C7–C8 88°, C7–C8–C9 88°, C6–C9–C8 88°

atom	x (Å)	y (Å)	z (Å)
C1	-1.816	-0.090	-1.666
N2	-1.424	0.841	-0.634
C3	-2.340	1.463	0.143
O4	-2.078	2.208	1.068
C5	-0.012	1.042	-0.358
C6	0.547	0.049	0.636
C7	2.055	0.128	0.958
C8	2.066	-1.414	1.055
C9	0.769	-1.424	0.216
H10	-2.901	-0.101	-1.745
H11	-1.476	-1.101	-1.440
H12	-1.400	0.209	-2.629
H13	-3.374	1.230	-0.154
H14	0.102	2.052	0.033
H15	0.530	0.971	-1.305
H16	-0.037	0.097	1.557
H17	2.361	0.704	1.828
H18	2.616	0.468	0.087
H19	1.877	-1.744	2.075
H20	2.931	-1.943	0.662
H21	0.998	-1.490	-0.850
H22	0.002	-2.155	0.463

**C=CBC[SiH3]**

Bonds of each atom but hydrogen, with their lengths:
C1: C2 1.343, H6 1.083, H7 1.084
C2: C1 1.343, B3 1.545, H8 1.087
B3: C2 1.545, C4 1.546, H9 1.197
C4: B3 1.546, Si5 1.880, H10 1.092, H11 1.091
Si5: C4 1.880, H12 1.476, H13 1.476, H14 1.475

Double bond: C1=C2

Angles: C1–C2–B3 121°, C2–B3–C4 123°, B3–C4–Si5 108°

atom	x (Å)	y (Å)	z (Å)
C1	0.864	-1.568	-2.041
C2	0.950	-0.847	-0.911
B3	-0.236	-0.776	0.077
C4	-0.195	0.069	1.371
Si5	-0.783	1.808	0.966
H6	-0.045	-2.105	-2.281
H7	1.680	-1.647	-2.750
H8	1.883	-0.326	-0.714
H9	-1.238	-1.357	-0.224
H10	0.810	0.192	1.781
H11	-0.867	-0.295	2.150
H12	0.152	2.459	0.027
H13	-2.124	1.779	0.349
H14	-0.851	2.614	2.200